Calculated geometry (gas phase, Å, at the energy minimum)

Cc1cc(F)c(S(C)(=O)=O)c(C)n1, C8H10FNO2S

23
Cc1cc(F)c(S(C)(=O)=O)c(C)n1 C8H10FNO2S
C -1.744 -0.986 -3.038
C -1.106 -0.681 -1.718
C -0.737 -1.694 -0.843
C -0.155 -1.314 0.347
F 0.225 -2.271 1.194
C 0.058 0.021 0.667
S 0.765 0.404 2.252
C 2.370 -0.326 2.172
O 0.947 1.820 2.345
O 0.002 -0.284 3.246
C -0.353 0.980 -0.283
C -0.218 2.463 -0.096
N -0.916 0.613 -1.439
H -2.742 -0.551 -3.072
H -1.817 -2.057 -3.208
H -1.163 -0.533 -3.839
H -0.889 -2.738 -1.067
H 2.838 -0.093 3.126
H 2.923 0.133 1.357
H 2.277 -1.400 2.044
H -0.596 2.940 -0.994
H 0.815 2.752 0.076
H -0.783 2.803 0.769

Rotational constants (GHz): 1.271, 0.562, 0.429

Nc1ccc(C2=C[C@H]2Oc2ccccc2)cc1, C15H13NO

30
Nc1ccc(C2=C[C@H]2Oc2ccccc2)cc1 C15H13NO
N 3.867 2.282 -3.965
C 2.829 1.953 -3.100
C 3.091 1.313 -1.886
C 2.060 1.035 -1.004
C 0.744 1.388 -1.308
C -0.317 1.080 -0.384
C -1.578 1.036 -0.037
C -0.604 0.485 0.931
O -0.425 -0.918 1.041
C -1.258 -1.574 1.895
C -1.014 -2.939 2.059
C -1.818 -3.689 2.902
C -2.871 -3.093 3.593
C -3.106 -1.736 3.427
C -2.308 -0.968 2.580
C 0.485 2.029 -2.523
C 1.512 2.313 -3.406
H 3.595 2.397 -4.927
H 4.691 1.712 -3.874
H 4.107 1.034 -1.638
H 2.266 0.529 -0.070
H -2.613 1.214 -0.261
H -0.363 0.985 1.866
H -0.193 -3.386 1.517
H -1.621 -4.746 3.021
H -3.496 -3.680 4.250
H -3.920 -1.260 3.955
H -2.511 0.085 2.457
H -0.531 2.305 -2.772
H 1.301 2.815 -4.341

Rotational constants (GHz): 1.777, 0.170, 0.159